**Calculated conformers of CCC[C@@H](O)[C@@H](O)Br (isolated molecules, atoms numbered as in the SMILES, hydrogens last, ±0.004 eV)**

| conformer | shape | relative energy (eV) |
| --- | --- | --- |
| 1 | C1-C2-C3-C4 -174°; C2-C3-C4-O5 180°; C3-C4-O5-H17 58°; C3-C4-C6-O7 -179°; C4-C6-O7-H19 38°; hydrogen bond O7-H···O5 2.17 Å | 0.000 |
| 2 | C1-C2-C3-C4 -179°; C2-C3-C4-O5 64°; C3-C4-O5-H17 60°; C3-C4-C6-O7 178°; C4-C6-O7-H19 40°; hydrogen bond O7-H···O5 2.22 Å | 0.008 |
| 3 | C1-C2-C3-C4 63°; C2-C3-C4-O5 60°; C3-C4-O5-H17 61°; C3-C4-C6-O7 177°; C4-C6-O7-H19 40°; hydrogen bond O7-H···O5 2.24 Å | 0.027 |
| 4 | C1-C2-C3-C4 -173°; C2-C3-C4-O5 -178°; C3-C4-O5-H17 -59°; C3-C4-C6-O7 -176°; C4-C6-O7-H19 43°; hydrogen bond O7-H···O5 2.13 Å | 0.121 |
| 5 | C1-C2-C3-C4 178°; C2-C3-C4-O5 68°; C3-C4-O5-H17 -68°; C3-C4-C6-O7 -178°; C4-C6-O7-H19 44°; hydrogen bond O7-H···O5 2.15 Å | 0.130 |